## Tautomers (calculated, isolated molecules, 298.15 K, ±1.2 to 3 kJ/mol)

tautomer A: tautomer B | ΔH (A to B) (kJ/mol) | ΔG (A to B) (kJ/mol)
CC(=O)NCNC(=O)CN: C=C(O)NCNC(O)C=N | 203 | 208
CC(=O)NCNC(=O)CN: CC(O)=NCNC(=O)CN | 53 | 57
CC(=O)NCNC(=O)CN: C=C(O)NCNC(O)=CN | 207 | 213
CC(=O)NCNC(=O)CN: CC(=O)NCN=C(O)CN | 54 | 58
CC(=O)NCNC(=O)CNC(C)=O: CC(=O)NC=C(O)NCNC(C)=O | 89 | 87
CC(=O)NCNC(=O)CNC(C)=O: C=C(O)NCNC(=O)CNC(=C)O | 218 | 220
CC(=O)NCNC(=O)CNC(C)=O: C=C(O)NCC(O)=NCN=C(C)O | 223 | 224
CC(=O)NCNC(=O)CNC(C)=O: C=C(O)NCNC(=O)CNC(C)=O | 114 | 108
CC(=O)NCNC(=O)CO: C=C(O)NCNC(O)=CO | 214 | 219
CC(=O)NCNC(=O)CO: CC(=O)NCNC(O)C=O | 81 | 83
CC(=O)NCNC(=O)CO: C=C(O)NCNC(=O)CO | 107 | 110
CC(=O)NCNC(=O)CO: CC(=O)NCNC(O)=CO | 121 | 125
CC(=O)NCNC(=O)COP(=O)(O)O: CC(=O)NCN=C(O)COP(=O)(O)O | 79 | 77
CC(=O)NCNC(=O)COP(=O)(O)O: CC(O)=NCNC(=O)COP(=O)(O)O | 88 | 83
CC(=O)NCNC(=O)COP(=O)(O)O: CC(O)=NCNC(O)=COP(=O)(O)O | 178 | 174
CC(=O)NCNC(=O)COP(=O)(O)O: C=C(O)NCNC(=O)COP(=O)(O)O | 115 | 119
CC(=O)NCNC(=O)CS(C)=O: C=C(O)NCNC(O)=CS(C)=O | 192 | 198
CC(=O)NCNC(=O)CS(C)=O: CC(=O)NCN=C(O)CS(C)=O | 50 | 54
CC(=O)NCNC(=O)CS(C)=O: C=C(O)NCN=C(O)CS(C)=O | 159 | 165
CC(=O)NCNC(=O)CS(C)=O: CC(O)=NCN=C(O)CS(C)=O | 116 | 122
CC(=O)NCOC(F)(F)F: C=C(O)NCOC(F)(F)F | 92 | 96
CC(=O)NCOC(F)(F)F: CC(O)=NCOC(F)(F)F | 52 | 55
CC(=O)NC[SiH3]: CC(O)=NC[SiH3] | 48 | 50
CC(=O)NC[SiH3]: C=C(O)NC[SiH3] | 100 | 104
CC(=O)NCc1ccc(C#N)cc1: CC(O)=NCc1ccc(C#N)cc1 | 54 | 55
CC(=O)NCc1ccc(C#N)cc1: C=C(O)NCc1ccc(C#N)cc1 | 101 | 105